Enthalpies of homolysis, computed (isolated molecules, 298.15 K, some bonds left out, ±0.5 kcal/mol)

C#CCC(CC(C)(C)C)OC(C)=O:

bond  radicals formed                    enthalpy of homolysis (kcal/mol)
C-C   [C]#C + [CH2]C(CC(C)(C)C)OC(C)=O   126.6
C-C   C#C[CH2] + CC(=O)O[CH]CC(C)(C)C    77.1
C-C   C#CC[CH]OC(C)=O + [CH2]C(C)(C)C    90.3
C-C   C#CCC([CH2])OC(C)=O + C[C](C)C     87.3
C-C   C#CCC(C[C](C)C)OC(C)=O + [CH3]     86.1
C-O   C#CC[CH]CC(C)(C)C + CC([O])=O      90.1
C-O   C#CCC([O])CC(C)(C)C + C[C]=O       100.1
C-C   C#CCC(CC(C)(C)C)O[C]=O + [CH3]     94.2
C-H   [C]#CCC(CC(C)(C)C)OC(C)=O + [H]    133.2
C-H   C#C[CH]C(CC(C)(C)C)OC(C)=O + [H]   91.1
C-H   C#CC[C](CC(C)(C)C)OC(C)=O + [H]    99.0
C-H   C#CCC([CH]C(C)(C)C)OC(C)=O + [H]   99.7
C-H   C#CCC(CC([CH2])(C)C)OC(C)=O + [H]  102.3
C-H   C#CCC(CC(C)(C)C)OC([CH2])=O + [H]  98.5

CC(C)(C)c1cc2cccc(C#N)c2[nH]1:

bond  radicals formed                          enthalpy of homolysis (kcal/mol)
C-C   [CH3] + C[C](C)c1cc2cccc(C#N)c2[nH]1     73.7
C-C   C[C](C)C + N#Cc1cccc2c[c][nH]c12         108.9
C-C   CC(C)(C)c1cc2ccc[c]c2[nH]1 + [C]#N       137.1
C-H   [CH2]C(C)(C)c1cc2cccc(C#N)c2[nH]1 + [H]  102.2
C-H   CC(C)(C)c1[c]c2cccc(C#N)c2[nH]1 + [H]    119.8
C-H   CC(C)(C)c1cc2[c]ccc(C#N)c2[nH]1 + [H]    113.2
C-H   CC(C)(C)c1cc2c[c]cc(C#N)c2[nH]1 + [H]    113.6
C-H   CC(C)(C)c1cc2cc[c]c(C#N)c2[nH]1 + [H]    114.7
N-H   CC(C)(C)C1=Cc2cccc(C#N)c2[N]1 + [H]      94.7

CN(C)c1cccc(O)c1:

bond  radicals formed             enthalpy of homolysis (kcal/mol)
C-N   [CH3] + C[N]c1cccc(O)c1     69.9
C-N   C[N]C + Oc1c[c]ccc1         94.8
C-O   CN(C)c1c[c]ccc1 + [OH]      111.4
C-H   [CH2]N(C)c1cccc(O)c1 + [H]  90.2
C-H   CN(C)c1[c]ccc(O)c1 + [H]    112.2
C-H   CN(C)c1c[c]cc(O)c1 + [H]    112.3
C-H   CN(C)c1cc[c]c(O)c1 + [H]    114.4
O-H   CN(C)c1cccc([O])c1 + [H]    87.0
C-H   CN(C)c1[c]c(O)ccc1 + [H]    112.4

O=CCNCC(=O)O:

bond  radicals formed         enthalpy of homolysis (kcal/mol)
C-C   [CH]=O + [CH2]NCC(=O)O  75.3
C-N   [CH2]C=O + [NH]CC(=O)O  75.2
C-N   [NH]CC=O + [CH2]C(=O)O  78.2
C-C   [CH2]NCC=O + O=[C]O     84.0
C-O   O=[C]CNCC=O + [OH]      108.0
C-H   O=[C]CNCC(=O)O + [H]    88.5
C-H   O=C[CH]NCC(=O)O + [H]   74.7
N-H   O=CC[N]CC(=O)O + [H]    96.9
C-H   O=CCN[CH]C(=O)O + [H]   79.2

CC#CC(O)=CC(=O)COc1ccccc1:

bond  radicals formed                      enthalpy of homolysis (kcal/mol)
C-C   [CH3] + [C]#CC(O)=CC(=O)COc1ccccc1   128.0
C-O   CC#C[C]=CC(=O)COc1ccccc1 + [OH]      107.5
C-C   [CH]=C(O)C#CC + O=[C]COc1ccccc1      110.9
C-C   CC#CC(O)=C[C]=O + [CH2]Oc1ccccc1     85.2
C-O   [CH2]C(=O)C=C(O)C#CC + [O]c1ccccc1   59.4
C-O   CC#CC(O)=CC(=O)C[O] + [c]1ccccc1     101.9
C-H   [CH2]C#CC(O)=CC(=O)COc1ccccc1 + [H]  88.8
O-H   CC#CC([O])=CC(=O)COc1ccccc1 + [H]    96.1
C-H   CC#CC(O)=[C]C(=O)COc1ccccc1 + [H]    118.0
C-H   CC#CC(O)=CC(=O)[CH]Oc1ccccc1 + [H]   86.4
C-H   CC#CC(O)=CC(=O)COc1[c]cccc1 + [H]    112.7
C-H   CC#CC(O)=CC(=O)COc1c[c]ccc1 + [H]    112.7
C-H   CC#CC(O)=CC(=O)COc1cc[c]cc1 + [H]    113.7

OCc1cccc2cc(C(F)(F)F)[nH]c12:

bond  radicals formed                         enthalpy of homolysis (kcal/mol)
C-O   [OH] + [CH2]c1cccc2cc(C(F)(F)F)[nH]c12  82.9
C-C   [CH2]O + FC(F)(F)c1cc2ccc[c]c2[nH]1     103.3
C-C   OCc1cccc2c[c][nH]c12 + F[C](F)F         116.0
C-F   OCc1cccc2cc([C](F)F)[nH]c12 + [F]       118.4
O-H   [O]Cc1cccc2cc(C(F)(F)F)[nH]c12 + [H]    105.6
C-H   O[CH]c1cccc2cc(C(F)(F)F)[nH]c12 + [H]   83.0
C-H   OCc1[c]ccc2cc(C(F)(F)F)[nH]c12 + [H]    113.2
C-H   OCc1c[c]cc2cc(C(F)(F)F)[nH]c12 + [H]    113.3
C-H   OCc1cc[c]c2cc(C(F)(F)F)[nH]c12 + [H]    113.5
C-H   OCc1cccc2[c]c(C(F)(F)F)[nH]c12 + [H]    120.9
N-H   OCc1cccc2c1[N]C(C(F)(F)F)=C2 + [H]      95.3

CC(C)C1CCCC1C(N)=O:

bond  radicals formed               enthalpy of homolysis (kcal/mol)
C-C   [CH3] + C[CH]C1CCCC1C(N)=O    88.5
C-C   C[CH]C + NC(=O)C1[CH]CCC1     85.1
C-C   CC(C)C1[CH]CCC1 + N[C]=O      84.9
C-N   CC(C)C1CCCC1[C]=O + [NH2]     98.5
C-H   [CH2]C(C)C1CCCC1C(N)=O + [H]  101.6
C-H   C[C](C)C1CCCC1C(N)=O + [H]    97.3
C-H   CC(C)[C]1CCCC1C(N)=O + [H]    96.2
C-H   CC(C)C1[CH]CCC1C(N)=O + [H]   98.7
C-H   CC(C)C1C[CH]CC1C(N)=O + [H]   97.4
C-H   CC(C)C1CC[CH]C1C(N)=O + [H]   96.9
C-H   CC(C)C1CCC[C]1C(N)=O + [H]    90.7
N-H   CC(C)C1CCCC1C([NH])=O + [H]   111.9

CN=C(CC(N)=O)C(N)=O:

bond  radicals formed                enthalpy of homolysis (kcal/mol)
C-N   [CH3] + [N]=C(CC(N)=O)C(N)=O   77.7
C-C   CN=[C]C(N)=O + [CH2]C(N)=O     92.6
C-C   [CH2]C(=NC)C(N)=O + N[C]=O     79.6
C-C   CN=[C]CC(N)=O + N[C]=O         88.6
C-N   CN=C([C]=O)CC(N)=O + [NH2]     107.3
C-H   [CH2]N=C(CC(N)=O)C(N)=O + [H]  84.7
C-H   CN=C([CH]C(N)=O)C(N)=O + [H]   93.5
N-H   CN=C(CC([NH])=O)C(N)=O + [H]   115.1
N-H   CN=C(CC(N)=O)C([NH])=O + [H]   116.7